**Bonds broken and formed, calculated (gas phase, 298.15 K, bond dissociation enthalpies in kcal/mol, ±0.6 kcal/mol)**

COc1cc2cccc(C(=O)O)c2[nH]1 + [H][H] -> O + COc1cc2cccc(C=O)c2[nH]1
Broken: O-C in COc1cc2cccc(C(=O)O)c2[nH]1 110.2, H-H in [H][H] 104.1
Formed: O-H in O 118.6, C-H in COc1cc2cccc(C=O)c2[nH]1 92.2
ΔH = 214.3 - 210.8 = 3.5 kcal/mol

COc1cc2cccc(C(C)=O)c2[nH]1 + N -> CN + CC(=O)c1cccc2cc(O)[nH]c12
Broken: C-O in COc1cc2cccc(C(C)=O)c2[nH]1 50.5, N-H in N 107.2
Formed: C-N in CN 84.2, O-H in CC(=O)c1cccc2cc(O)[nH]c12 71.6
ΔH = 157.7 - 155.8 = 1.9 kcal/mol